## Reaction thermochemistry (calculated, isolated molecules, 298.15 K, from a machine-learned potential, ±0.03 eV)

| reaction | type | reaction enthalpy (eV) | ΔG (eV) |
| --- | --- | --- | --- |
| FC(F)c1ncc[nH]1 + nitric acid, O[N+](=O)[O-] = O=[N+]([O-])c1c[nH]c(C(F)F)n1 + water, O | nitration of the aromatic ring with nitric acid | -1.147 | -1.089 |
| FC(F)c1ncc[nH]1 + nitric acid, O[N+](=O)[O-] = O=[N+]([O-])c1cnc(C(F)F)[nH]1 + water, O | nitration of the aromatic ring with nitric acid | -1.118 | -1.056 |
| FC(F)c1ncc[nH]1 + chlorine, ClCl = FC(F)c1nc(Cl)c[nH]1 + hydrogen chloride, Cl | chlorination of the aromatic ring | -1.165 | -1.142 |
| FC(F)c1ncc[nH]1 + chlorine, ClCl = FC(F)(Cl)c1ncc[nH]1 + hydrogen chloride, Cl | chlorination of a saturated carbon | -1.153 | -1.110 |
| FC(F)c1nccc2c(COc3nnc[nH]3)cccc12 + nitric acid, O[N+](=O)[O-] = O=[N+]([O-])c1cnc(C(F)F)c2cccc(COc3nnc[nH]3)c12 + water, O | nitration of the aromatic ring with nitric acid | -0.941 | -0.847 |
| FC(F)c1nccc2c(COc3nnc[nH]3)cccc12 + chlorine, ClCl = FC(F)(Cl)c1nccc2c(COc3nnc[nH]3)cccc12 + hydrogen chloride, Cl | chlorination of a saturated carbon | -1.148 | -1.098 |
| FC(F)c1nccc2c(COc3nnc[nH]3)cccc12 + methane, C = COc1nnc[nH]1 + Cc1cccc2c(C(F)F)nccc12 | exchange of groups with methane | 0.172 | 0.032 |
| FC(F)c1nccc2c(COc3nnc[nH]3)cccc12 + methane, C = Cc1nccc2c(COc3nnc[nH]3)cccc12 + FCF | exchange of groups with methane | 0.176 | 0.088 |
| FC(F)c1nccc2c1SCC2 + nitric acid, O[N+](=O)[O-] = O=[N+]([O-])c1cc2c(c(C(F)F)n1)SCC2 + water, O | nitration of the aromatic ring with nitric acid | -1.230 | -1.172 |
| FC(F)c1nccc2c1SCC2 + chlorine, ClCl = FC(F)c1ncc(Cl)c2c1SCC2 + hydrogen chloride, Cl | chlorination of the aromatic ring | -1.253 | -1.232 |
| FC(F)c1nccc2c1SCC2 + chlorine, ClCl = FC(F)c1nc(Cl)cc2c1SCC2 + hydrogen chloride, Cl | chlorination of the aromatic ring | -1.300 | -1.278 |
| FC(F)c1nccc2c1SCC2 + chlorine, ClCl = FC(F)c1nccc2c1SC(Cl)C2 + hydrogen chloride, Cl | chlorination of a saturated carbon | -1.241 | -1.216 |